**Computed conformers (isolated molecules, atoms numbered as in the SMILES, hydrogens last, ±0.4 kJ/mol)**

CN[C@H]1CCC[C@H]2CCCC[C@H]21:

conformer	shape	energy above the lowest (kJ/mol)
1	C1-N2-C3-C4 168°; N2 on C3 equatorial; C8 on C7 equatorial; C11 on C12 axial; C6 on C7 axial; C3 on C12 equatorial	0.0
2	C1-N2-C3-C4 73°; N2 on C3 equatorial; C8 on C7 equatorial; C11 on C12 axial; C6 on C7 axial; C3 on C12 equatorial	2.6
3	C1-N2-C3-C4 -30°; N2 on C3 equatorial; C8 on C7 equatorial; C11 on C12 axial; C6 on C7 axial; C3 on C12 equatorial	16.0
4	C1-N2-C3-C4 170°	24.4
5	C1-N2-C3-C4 72°	27.6

CN[C@H]1CCC[C@H]2CCCC[C@@H]21:

conformer	shape	energy above the lowest (kJ/mol)
1	C1-N2-C3-C4 69°; N2 on C3 equatorial; C8 on C7 equatorial; C11 on C12 equatorial; C6 on C7 equatorial; C3 on C12 equatorial	0.0
2	C1-N2-C3-C4 68°; N2 on C3 equatorial; C8 on C7 equatorial; C11 on C12 equatorial; C6 on C7 equatorial; C3 on C12 equatorial	0.8
3	C1-N2-C3-C4 -72°; N2 on C3 equatorial; C8 on C7 equatorial; C11 on C12 equatorial; C6 on C7 equatorial; C3 on C12 equatorial	2.7
4	C1-N2-C3-C4 131°; N2 on C3 equatorial; C8 on C7 equatorial; C11 on C12 equatorial; C6 on C7 equatorial; C3 on C12 equatorial	7.4
5	C1-N2-C3-C4 72°	23.5

CN[C@H]1CCC[C@@H]2CCNC[C@@H]2N1:

conformer	shape	energy above the lowest (kJ/mol)
1	C1-N2-C3-C4 69°	0.0
2	C1-N2-C3-C4 166°	0.6
3	C1-N2-C3-C4 162°	1.9
4	C1-N2-C3-C4 71°	3.5
5	C1-N2-C3-C4 -67°	4.6

CN[C@H]1CCC[C@@H]2CSCC[C@]21[Si](C)(C)C:

conformer	shape	energy above the lowest (kJ/mol)
1	C1-N2-C3-C4 72°; C11-C12-Si13-C14 82°; N2 on C3 axial; C8 on C7 equatorial; C11 on C12 equatorial; Si13 on C12 axial; C6 on C7 equatorial; Si13 on C12 axial; C3 on C12 equatorial	0.0
2	C1-N2-C3-C4 120°; C11-C12-Si13-C14 -36°; N2 on C3 axial; C8 on C7 equatorial; C11 on C12 equatorial; Si13 on C12 axial; C6 on C7 equatorial; Si13 on C12 axial; C3 on C12 equatorial	0.9
3	C1-N2-C3-C4 68°; C11-C12-Si13-C14 -161°	7.1
4	C1-N2-C3-C4 64°; C11-C12-Si13-C14 162°	20.8